## Geometry and vibrations of C[C@@H]1CC[C@@H]([C@H](C)NO)[C@H]2CCCC[C@@H]2C1, C14H27NO (computed, isolated molecules, Å, at the energy minimum)

Vibrational wavenumbers, cm⁻¹: 70, 76, 86, 106, 144, 162, 179, 211, 226, 234, 234, 259, 290, 304, 312, 324, 328, 366, 391, 400, 425, 450, 457, 489, 517, 567, 578, 717, 768, 790, 810, 839, 855, 869, 893, 907, 922, 938, 946, 961, 975, 983, 1000, 1010, 1048, 1058, 1062, 1085, 1092, 1104, 1106, 1109, 1128, 1130, 1144, 1187, 1193, 1215, 1223, 1243, 1251, 1273, 1287, 1297, 1309, 1319, 1330, 1335, 1339, 1343, 1347, 1361, 1375, 1379, 1382, 1390, 1392, 1397, 1401, 1404, 1408, 1409, 1412, 1416, 1483, 1486, 1489, 1492, 1496, 1498, 1502, 1504, 1504, 1507, 1513, 1516, 2976, 2986, 2991, 2998, 3002, 3008, 3013, 3015, 3018, 3021, 3025, 3035, 3036, 3039, 3047, 3054, 3063, 3071, 3076, 3080, 3087, 3098, 3106, 3111, 3132, 3513, 3838
Zero-point energy: 250.9 kcal/mol
Entropy at 298.15 K (vibrations below 60 cm^-1 counted as 60): 526.6 J/(mol K)
Rotational constants (GHz): 0.599, 0.415, 0.278

43
C[C@@H]1CC[C@@H]([C@H](C)NO)[C@H]2CCCC[C@@H]2C1 C14H27NO
C -2.9034 -1.6856 -0.6946
H -0.7429 2.1939 -0.5416
H -0.4120 4.1914 1.1405
C 0.7293 1.7436 1.8166
H -1.6192 -2.1284 -2.3537
H -2.6806 0.2106 -1.7042
H -0.3716 -2.2896 0.4285
O 4.0036 -2.2113 -0.2286
H -2.3244 2.1590 0.1994
H 3.2165 0.1080 -0.3175
H -3.0479 -2.0317 0.3334
H 3.4204 -1.1178 -2.4289
H -1.7971 -3.4625 -1.2284
C 2.4583 -0.7041 -2.1345
C 1.1142 0.1336 -0.1174
C -0.9362 3.5986 1.8926
H 2.0968 -2.5374 -0.2784
H 0.4345 -2.4398 -1.1278
C -0.3881 -1.9458 -0.6112
H 0.9807 1.9057 2.8684
H -0.5430 3.8790 2.8703
C -0.2212 -0.4244 -0.6535
H 1.3391 2.4544 1.2462
C 1.1521 0.3335 1.4059
H -1.3213 1.5547 2.3740
H 1.6736 -1.3631 -2.5056
H 2.3373 0.2654 -2.6195
C -1.6862 -2.3787 -1.2902
H -3.5701 0.3031 -0.1915
H -1.5003 -0.2431 1.0482
H 1.1918 1.1356 -0.5533
H 4.4224 -2.2691 0.6321
H -0.2816 -0.1311 -1.7100
C -1.3217 1.7267 0.2624
C -0.7426 2.1105 1.6266
H -3.8028 -1.9573 -1.2497
H -1.9910 3.8723 1.8596
C -1.4321 0.2127 0.0522
C -2.7170 -0.1740 -0.6790
N 2.6633 -1.7951 0.1137
H 0.5480 -0.4200 1.9167
C 2.3988 -0.5517 -0.6194
H 2.1736 0.1692 1.7513